# Proton affinities, calculated (gas phase, 298.15 K, ±0.02 eV)

## CC(C)N1CCC(C(F)(F)F)CC1

ion formed: atom | proton affinity (eV)
- CC(C)[NH+]1CCC(C(F)(F)F)CC1: N | 9.940

## CC(C)N1CCC(CO)CC1

- CC(C)[NH+]1CCC(CO)CC1: N | 10.386

## CC(C)N1CCC(Cc2ccccc2)CC1

- CC(C)[NH+]1CCC(Cc2ccccc2)CC1: N | 10.296

## CC(C)N1CCC(Cl)CC1

- CC(C)[NH+]1CCC(Cl)CC1: N | 10.081

## CC(C)N1CCC(N)CC1

- CC(C)[NH+]1CCC(N)CC1: N | 10.346

## CC(C)N1CCC(S)CC1

- CC(C)[NH+]1CCC(S)CC1: N | 10.067
- CC(C)N1CCC([SH2+])CC1: S | 8.486

## CC(C)N1CCC([N+](=O)[O-])CC1

- CC(C)[NH+]1CCC([N+](=O)[O-])CC1: N | 9.904

## CC1CCN(C#N)CC1

- CC1CCN(C#[NH+])CC1: N | 9.097
- CC1CC[NH+](C#N)CC1: N | 8.504

## CC1CCN(C(=O)O)CC1

- CC1CCN(C(O)=[OH+])CC1: O | 9.086

## CC1CCN(C(C)(C)C)CC1

- CC1CC[NH+](C(C)(C)C)CC1: N | 10.344

## CC1CCN(C(C)C)CC1

- CC1CC[NH+](C(C)C)CC1: N | 10.268